## Geometry and vibrations (computed, isolated molecules, Å, at the energy minimum)

### O=S(=O)([C@@H]1CNC[C@@H]2NCNC[C@@H]21)[C@H]1SC[C@H]2CCC[C@H]21, C14H25N3O2S2

46
O=S(=O)([C@@H]1CNC[C@@H]2NCNC[C@@H]21)[C@H]1SC[C@H]2CCC[C@H]21 C14H25N3O2S2
H -1.61 -1.69 3.86
H 0.62 4.26 0.49
C -0.11 1.37 -0.07
H 3.69 0.61 -2.55
H -2.46 -2.25 -0.82
H 1.93 2.64 1.31
N 3.34 0.94 -1.66
H 3.20 3.01 -2.14
N 3.42 2.76 -0.10
C 1.41 1.25 -0.23
H -1.26 -3.65 2.60
H -1.57 2.91 -0.46
C 1.18 3.81 -0.33
H -2.36 -0.84 2.48
H -0.32 1.60 0.97
H 0.70 3.22 -2.22
H -3.74 -2.37 1.42
C -1.94 -3.13 -0.44
C -1.59 -1.55 2.78
H 4.80 2.43 -1.62
O -0.87 -0.51 -1.75
H -1.13 2.01 -1.90
S 0.03 -0.88 2.32
O -2.35 0.05 0.17
H 3.95 2.17 0.53
C -0.73 2.46 -0.99
H 1.79 0.51 0.48
H -3.64 -3.85 2.38
C 3.73 2.33 -1.45
C -0.18 -1.41 0.61
H -3.86 -4.17 -0.26
S -1.02 -0.14 -0.36
H 1.40 1.38 -2.40
H -0.14 -3.51 0.67
H -1.46 -3.61 -1.29
C -1.72 -2.86 2.01
C -0.93 -2.76 0.66
H 0.80 -1.51 0.14
C 2.00 2.61 0.22
H -2.50 -5.00 0.49
H 1.62 -0.24 -1.78
H 1.87 4.56 -0.70
C 1.89 0.80 -1.61
C -2.94 -4.02 0.29
C -3.14 -3.26 1.61
N 0.22 3.50 -1.37

Harmonic vibrations (cm^-1): 24, 38, 44, 66, 91, 116, 142, 159, 168, 180, 207, 248, 250, 261, 284, 291, 312, 346, 352, 380, 418, 430, 434, 468, 498, 528, 535, 555, 558, 569, 647, 683, 725, 729, 740, 754, 774, 778, 809, 818, 830, 872, 877, 886, 892, 915, 933, 935, 943, 955, 960, 971, 1013, 1031, 1036, 1060, 1069, 1076, 1085, 1104, 1129, 1141, 1149, 1153, 1160, 1173, 1178, 1183, 1192, 1200, 1208, 1223, 1231, 1247, 1256, 1269, 1277, 1288, 1296, 1315, 1331, 1334, 1335, 1337, 1338, 1344, 1349, 1352, 1362, 1374, 1374, 1383, 1392, 1406, 1408, 1430, 1474, 1482, 1489, 1491, 1498, 1502, 1504, 1506, 1512, 1514, 1517, 2949, 2983, 3030, 3033, 3036, 3043, 3049, 3053, 3058, 3067, 3075, 3078, 3083, 3098, 3100, 3102, 3102, 3107, 3108, 3112, 3137, 3141, 3509, 3528, 3569
Zero-point energy: 252.5 kcal/mol
Entropy at 298.15 K (vibrations below 60 cm^-1 counted as 60): 585.3 J/(mol K)
Rotational constants (GHz): 0.593, 0.165, 0.161

### Fc1ccc(CCCc2cc[nH]c2)c(/N=C/[C@@H]2CCCOC2)c1, C19H23FN2O

46
Fc1ccc(CCCc2cc[nH]c2)c(/N=C/[C@@H]2CCCOC2)c1 C19H23FN2O
H -2.05 4.31 -0.45
H -2.09 -0.39 1.58
H 3.73 1.41 -0.93
H 1.21 -3.07 1.42
H 0.26 2.79 2.21
H 1.00 -3.35 -1.03
H -1.20 4.61 1.71
H -4.05 -1.21 -2.04
H -2.53 -3.39 -1.50
C -0.55 2.55 1.52
C -1.64 3.62 1.58
N 1.21 0.49 -0.73
C 0.49 -2.47 0.86
C -2.36 -0.97 0.72
C -3.40 -1.41 -1.21
H 5.62 -2.41 -0.92
H 1.99 1.75 0.70
N -3.25 -0.49 -0.21
H -2.29 3.44 2.44
C 2.29 -1.68 -0.72
H -1.08 2.46 -1.81
H 0.20 -1.78 -1.15
C 0.95 -2.35 -0.59
C 3.46 -2.43 -0.77
H -3.55 0.47 -0.23
C -0.91 -3.07 0.99
C -2.46 3.60 0.28
C -1.17 1.98 -0.83
H 3.39 -3.50 -0.74
H -0.96 1.59 1.83
C -2.62 -2.50 -0.91
H 0.50 -1.47 1.31
C -1.95 -2.22 0.32
F 5.97 0.15 -1.03
H -3.50 3.86 0.46
H -1.15 -3.19 2.05
C 3.64 0.34 -0.86
C 2.39 -0.28 -0.75
H -0.92 -4.07 0.56
C 1.15 1.50 0.03
H 0.34 3.41 -0.21
O -2.45 2.30 -0.28
H -1.15 0.91 -0.97
C 4.77 -0.45 -0.91
C 4.72 -1.83 -0.87
C -0.03 2.42 0.09

Harmonic vibrations (cm^-1): 24, 28, 52, 59, 64, 73, 84, 104, 116, 147, 162, 183, 198, 204, 228, 244, 310, 313, 331, 354, 382, 402, 423, 427, 479, 503, 526, 539, 549, 575, 620, 625, 633, 665, 671, 688, 710, 737, 769, 776, 784, 799, 812, 833, 852, 853, 875, 882, 901, 910, 928, 953, 960, 966, 978, 994, 1004, 1009, 1043, 1054, 1068, 1083, 1086, 1090, 1117, 1137, 1147, 1155, 1156, 1173, 1177, 1209, 1210, 1222, 1272, 1276, 1279, 1284, 1295, 1298, 1307, 1310, 1331, 1332, 1344, 1357, 1364, 1369, 1370, 1391, 1393, 1408, 1425, 1429, 1448, 1481, 1485, 1490, 1492, 1498, 1504, 1511, 1521, 1526, 1537, 1608, 1637, 1653, 1706, 2988, 3001, 3006, 3019, 3022, 3031, 3036, 3045, 3054, 3062, 3076, 3088, 3099, 3103, 3116, 3138, 3177, 3204, 3217, 3238, 3256, 3270, 3628
Zero-point energy: 244.7 kcal/mol
Entropy at 298.15 K (vibrations below 60 cm^-1 counted as 60): 627.2 J/(mol K)
Rotational constants (GHz): 0.342, 0.178, 0.128